# Computed bond strengths of C#CC(O)C=CNC(C)=O (isolated molecules, 298.15 K, ±2 kJ/mol)

| bond | radicals formed | bond dissociation enthalpy (kJ/mol) |
| --- | --- | --- |
| C-H | [C]#CC(O)C=CNC(C)=O + [H] (hydrogen atom) | 558.3 |
| C-H | C#CC(O)[C]=CNC(C)=O + [H] (hydrogen atom) | 473.1 |
| C-H | C#CC(O)C=[C]NC(C)=O + [H] (hydrogen atom) | 472.2 |
| C-N | [CH]=CC(O)C#C + CC([NH])=O | 468.9 |
| O-H | C#CC([O])C=CNC(C)=O + [H] (hydrogen atom) | 448.9 |
| C-C | [C]#C + CC(=O)NC=C[CH]O | 426.9 |
| C-H | C#CC(O)C=CNC([CH2])=O + [H] (hydrogen atom) | 409.4 |
| N-H | C#CC(O)C=C[N]C(C)=O + [H] (hydrogen atom) | 405.7 |
| C-C | C#CC(O)C=CN[C]=O + [CH3] (methyl radical) | 375.1 |
| C-C | C#C[CH]O + [CH]=CNC(C)=O | 366.6 |
| C-N | C#CC(O)C=C[NH] + C[C]=O (acetyl radical) | 354.1 |
| C-O | C#C[CH]C=CNC(C)=O + [OH] (hydroxyl radical) | 297.7 |
| C-H | C#C[C](O)C=CNC(C)=O + [H] (hydrogen atom) | 295.1 |